A relaxed molecule: calculated positions (pm); atoms in the order of the SMILES, hydrogens last

**COC[C@H]1C=CCC[C@H]1C(F)F**

atom x y z
C1 -108.3 -289.1 155.2
O2 -5.7 -195.2 131.8
C3 -8.1 -147.5 -1.0
C4 90.3 -31.8 -12.4
C5 133.0 -13.9 -155.5
C6 105.4 93.6 -229.7
C7 24.3 209.4 -180.1
C8 -52.5 173.2 -53.7
C9 39.7 101.6 44.7
C10 -24.4 89.5 181.2
F11 -30.9 213.3 238.6
F12 -153.1 45.8 171.6
H13 -206.6 -243.5 140.8
H14 -98.7 -375.0 88.2
H15 -98.8 -322.6 258.0
H16 20.8 -227.8 -69.7
H17 -109.3 -115.3 -28.1
H18 178.1 -62.8 45.2
H19 190.7 -94.8 -198.7
H20 143.5 98.6 -331.0
H21 -44.7 242.1 -258.0
H22 90.4 294.4 -160.6
H23 -94.8 262.2 -7.3
H24 -135.9 107.6 -79.3
H25 127.7 164.7 60.6
H26 28.1 23.3 249.4

Double bond: C5=C6